## Calculated electron affinities of radicals (isolated molecules, 298.15 K, ±0.02 eV)

radical	anion	electron affinity (eV)
CC(C)COC(=O)[C](O)F	CC(C)COC(=O)[C-](O)F	1.311
CC(C)COC(=O)[C](O)CN	CC(C)COC(=O)[C-](O)CN	1.401
CC(C)COC(=O)C(O)C[NH]	CC(C)COC(=O)C(O)C[NH-]	1.617
CC(C)COC(=O)[C](O)C(N)=O	CC(C)COC(=O)[C-](O)C(N)=O	2.005
CC(C)COC(=O)[C](O)C(F)(F)F	CC(C)COC(=O)[C-](O)C(F)(F)F	2.039
CC(C)COC(=O)[C](O)S(C)(=O)=O	CC(C)COC(=O)[C-](O)S(C)(=O)=O	2.424
CC(C)COC(=O)C([O])CN	CC(C)COC(=O)C([O-])CN	2.593
[CH2]S(=O)(=O)C(O)C(=O)OCC(C)C	[CH2-]S(=O)(=O)C(O)C(=O)OCC(C)C	2.698
CC(C)COC(=O)C([O])C(N)=O	CC(C)COC(=O)C([O-])C(N)=O	3.012
CC(C)COC(=O)C([O])C(F)(F)F	CC(C)COC(=O)C([O-])C(F)(F)F	3.168
CC(C)COC(=O)C([O])F	CC(C)COC(=O)C([O-])F	3.182
CC(C)COC(=O)C(O)C([NH])=O	CC(C)COC(=O)C(O)C([NH-])=O	3.642